# Enthalpies of isomers, computed (gas phase, 298.15 K)

## C16H22Cl2N3P (±0.3 kcal/mol)

isomer: enthalpy above the lowest of these (kcal/mol)
- CP(C)[C@@H]1CCC[C@@H](C#C[C@]2(Cl)Cc3n[nH]cc3N2)[C@H](Cl)C1: 0.0
- CP(C)[C@@H]1CCC[C@H](C#C[C@@]2(Cl)Cc3n[nH]cc3N2)[C@@H](Cl)C1: 0.1
- CP(C)[C@@H]1CCC[C@@H](C#C[C@@]2(Cl)Cc3n[nH]cc3N2)[C@@H](Cl)C1: 0.6
- CP(C)[C@@H]1CCC[C@@H](C#C[C@@]2(Cl)Cc3n[nH]cc3N2)[C@H](Cl)C1: 1.7

## C12H21ClN4O2Si (±0.3 kcal/mol)

- CNCOC(=O)[C@@H](Cl)[Si](C)(C)c1nccnc1[C@@H](C)N: 0.0
- CNCOC(=O)[C@@H](Cl)[Si](C)(C)c1nccnc1[C@H](C)N: 0.3

## C13H21F2N3 (±0.3 kcal/mol)

- CN(C)[C@@H]1C[C@@H](C(F)F)[C@H](CCc2ccc[nH]2)N1: 0.0
- CN(C)[C@@H]1C[C@H](C(F)F)[C@@H](CCc2ccc[nH]2)N1: 0.9
- CN(C)[C@@H]1C[C@H](C(F)F)[C@H](CCc2ccc[nH]2)N1: 2.0
- CN(C)[C@@H]1C[C@@H](C(F)F)[C@@H](CCc2ccc[nH]2)N1: 3.3

## C6H7Br (±0.3 kcal/mol)

- C=C/C=C/C=C\Br: 0.0
- C#CC/C=C/CBr: 19.1
- C=CCC#CCBr: 20.1
- C=CCC=C=CBr: 21.6
- C#C[C@@H](Br)CC=C: 21.8
- Br[C@@H]1C=C1C1CC1: 36.4

## C16H16O2 (±0.8 kcal/mol)

- Cc1ccc(C[C@@H](C(=O)O)c2ccccc2)cc1: 0.0
- COC(=O)Cc1cccc(-c2ccc(C)cc2)c1: 7.8
- COC(=O)c1cccc(CCc2ccccc2)c1: 9.4
- COc1ccc(/C=C(/C)Oc2ccccc2)cc1: 44.9
- C#Cc1cc2ccccc2cc1C[C@@H](O)CCO: 50.5
- C=CO[C@@H](/C=C/c1ccc(C)cc1)c1ccco1: 67.3

## C6H11NO (±0.4 kcal/mol)

- CC[C@@H]1C[C@H]1C(N)=O: 0.0
- N[C@@H]1CC[C@H](C=O)C1: 4.1
- N[C@@H]1CCC[C@H]1C=O: 5.3
- CC(=O)N[C@@H]1C[C@H]1C: 7.0
- CC(=O)[C@@H]1C[C@H]1CN: 17.7
- CO/C=C/[C@@H]1C[C@@H]1N: 44.9